Computed reaction thermochemistry (isolated molecules, 298.15 K, ±0.03 eV):

| reaction | type | heat of reaction (eV) |
| --- | --- | --- |
| C#CCCCCC(N)=O + O -> C#CCCCCC(=O)O + N | hydrolysis of the C(=O)-N bond | 0.022 |
| C#CCCCCC(N)=O + C -> C#CCC + CCCC(N)=O | exchange of groups with methane | 0.143 |
| C#CCCCCC(N)=O + C -> C#CCCCC + CC(N)=O | exchange of groups with methane | 0.144 |
| C#CCCCCC(N)=O + ClCl -> C#CCCC(Cl)CC(N)=O + Cl | chlorination of a saturated carbon | -1.345 |
| C#CCCCCCC + C -> C#CCCCC + CCC | exchange of groups with methane | 0.106 |
| C#CCCCCCC + [H][H] -> C=CCCCCCC | hydrogenation of the C#C bond to C=C | -1.732 |
| C#CCCCCCC + ClCl -> C#CCCCCCCCl + Cl | chlorination of a saturated carbon | -1.270 |
| C#CCCCCCC + C -> C#CCC + CCCCC | exchange of groups with methane | 0.116 |
| C=CCCCCCN + ClCl -> C=CCCC(Cl)CCN + Cl | chlorination of a saturated carbon | -1.424 |
| C=CCCCCCN + Cl -> NCCCCCCCCl | addition of hydrogen chloride to the C=C bond | -0.632 |
| C=CCCCCCN + Br -> NCCCCCCCBr | addition of hydrogen bromide to the C=C bond | -0.726 |
| C=CCCCCCN + O -> CC(O)CCCCCN | addition of water to the C=C bond | -0.535 |
| CC(=O)NCCCCF + C -> CCCNC(C)=O + CCF | exchange of groups with methane | 0.148 |
| CC(=O)NCCCCF + C -> CCCF + CCNC(C)=O | exchange of groups with methane | 0.161 |
| CC(=O)NCCCCF + ClCl -> O=C(CCl)NCCCCF + Cl | chlorination of a saturated carbon | -1.165 |
| CC(=O)NCCCCF + ClCl -> CC(=O)NCCCC(F)Cl + Cl | chlorination of a saturated carbon | -1.342 |
| CC(C)(C)CCCCS + ClCl -> CC(C)(CCl)CCCCS + Cl | chlorination of a saturated carbon | -1.224 |
| CC(C)(C)CCCCS + ClCl -> CC(C)(C)C(Cl)CCCS + Cl | chlorination of a saturated carbon | -1.346 |
| CC(C)(C)CCCCS + C -> CC(C)C + CCCCCS | exchange of groups with methane | 0.186 |
| CC(C)CCCCC#N + ClCl -> CC(C)CCCC(Cl)C#N + Cl | chlorination of a saturated carbon | -1.051 |
| CC(C)CCCCC#N + O -> CC(C)CCCCC(N)=O | addition of water to the C≡N bond | -0.727 |
| CC(C)CCCCC#N + ClCl -> CC(C)CC(Cl)CCC#N + Cl | chlorination of a saturated carbon | -1.402 |
| CC(C)CCCCC#N + C -> CC(C)C + CCCCC#N | exchange of groups with methane | 0.095 |
| CC(C)CCCCC=O + NO -> CC(C)CCCCC=NO + O | oxime formation | -0.546 |
| CC(C)CCCCC=O + CO -> COC(O)CCCCC(C)C | addition of methanol to the carbonyl group | -0.505 |
| CC(C)CCCCC=O + C -> CC(C)C + CCCCC=O | exchange of groups with methane | 0.095 |
| CC(C)CCCCC=O + ClCl -> CC(C)C(Cl)CCCC=O + Cl | chlorination of a saturated carbon | -1.377 |
| CC(C)CCCCCO + C -> CC + CCCCCCCO | exchange of groups with methane | 0.169 |
| CC(C)CCCCCO + ClCl -> CC(C)CCCC(Cl)CO + Cl | chlorination of a saturated carbon | -1.419 |
| CC(C)CCCCCO + C -> CCC + CCCCCCO | exchange of groups with methane | 0.167 |
| CC(C)CCCCCO -> CC(C)CCCCC=O + [H][H] | loss of hydrogen from the alcohol | 0.693 |
| CC(C)CCCCS + ClCl -> CC(C)(Cl)CCCCS + Cl | chlorination of a saturated carbon | -1.468 |
| CC(C)CCCCS + ClCl -> CC(C)CC(Cl)CCS + Cl | chlorination of a saturated carbon | -1.437 |
| CC(C)CCCCS + C -> CC(C)C + CCCCS | exchange of groups with methane | 0.094 |
| CCCCC(=O)N=[N+]=[N-] + ClCl -> CCC(Cl)CC(=O)N=[N+]=[N-] + Cl | chlorination of a saturated carbon | -1.330 |
| CCCCC(=O)N=[N+]=[N-] + ClCl -> CC(Cl)CCC(=O)N=[N+]=[N-] + Cl | chlorination of a saturated carbon | -1.414 |
| CCCCC(=O)N=[N+]=[N-] + [H][H] -> CCCCC(N)=O + N#N | reduction of the azide with hydrogen | -3.581 |
| CCCCC(=O)N=[N+]=[N-] + C -> CCC + CCC(=O)N=[N+]=[N-] | exchange of groups with methane | 0.117 |
| CCCCC(=O)OO + [H][H] -> CCCCC(=O)O + O | reduction of the hydroperoxide with hydrogen | -3.379 |
| CCCCC(=O)OO + C -> CC(=O)OO + CCCC | exchange of groups with methane | 0.126 |
| CCCCC(=O)OO + C -> CC + CCCC(=O)OO | exchange of groups with methane | 0.120 |
| CCCCC(=O)OO + ClCl -> CCC(Cl)CC(=O)OO + Cl | chlorination of a saturated carbon | -1.305 |
| CCCCCCBr + C -> CBr + CCCCCC | exchange of groups with methane | 0.199 |
| CCCCCCBr -> C=CCCCC + Br | loss of hydrogen bromide | 0.739 |
| CCCCCCBr + ClCl -> CCC(Cl)CCCBr + Cl | chlorination of a saturated carbon | -1.425 |
| CCCCCCBr + N -> CCCCCCN + Br | exchange of bromine for amino | 0.276 |